Isomers (computed, isolated molecules, 298.15 K, machine-learned potential, ±0.5 kcal/mol):

**C9H16O2**

isomer	enthalpy above the lowest of these (kcal/mol)
C=CO[C@@H](/C=C/C(C)C)CO	55.1
OCC[C@@H]1C[C@H]2OCCC[C@@H]12	46.1
CC(=O)[C@@H](CCO)CC1CC1	42.6
COC(=O)CC(C)(C)C1CC1	31.1
CC(C)(C)C/C=C/C(=O)CO	29.4
C=CC[C@@H](CCC)OC(C)=O	21.6
C=C[C@@H](C)OC(=O)CC(C)C	21.3
C=CCCC(=O)O[C@@H](C)CC	21.2
CC(C)C(=O)C(=O)C(C)(C)C	19.7
COC(=O)C1CCCCCC1	14.3
C=C(C)[C@@H](CC(C)C)C(=O)O	13.3
CC(=O)O[C@@H]1CCC[C@H](C)C1	0.0

**C17H22N3O2PS**

isomer	enthalpy above the lowest of these (kcal/mol)
C[C@@H]1Cc2c(O)ccc(CP(C)C)c2C[C@@H]1Sc1ncn(C=O)n1	0.2
C[C@@H]1Cc2c(O)ccc(CP(C)C)c2C[C@H]1Sc1ncn(C=O)n1	0.0

**C5H5F3N2O**

isomer	enthalpy above the lowest of these (kcal/mol)
N#CC[C@@H]1C[N@@]1OC(F)(F)F	48.6
N#CC[N@@]1C[C@@H]1OC(F)(F)F	24.0
N#CC[C@@H]1N[C@@H]1OC(F)(F)F	16.3
N#C[C@@](N)(CC=O)C(F)(F)F	0.0